Tautomers, calculated (isolated molecules, 298.15 K, machine-learned potential, ±0.019 eV)

tautomer A: tautomer B, ΔH (A to B) (eV), ΔG (A to B) (eV), B at equilibrium (%)
CNC(=O)NCF: CNC(O)=NCF, 0.635, 0.639, <1
CNC(=O)NCF: CN=C(O)NCF, 0.767, 0.767, <1
CNC(=O)NCN(C)C: CN=C(O)NCN(C)C, 0.621, 0.649, <1
CNC(=O)NCN(C)C: CNC(O)=NCN(C)C, 0.468, 0.502, <1
CNC(=O)NCOC(C)=O: C=C(O)OCN=C(O)NC, 1.827, 1.877, <1
CNC(=O)NCOC(C)=O: CN=C(O)NCOC(C)=O, 0.695, 0.718, <1
CNC(=O)NCOC(C)=O: C=C(O)OCNC(=O)NC, 1.104, 1.161, <1
CNC(=O)NCOC(C)=O: C=C(O)OCNC(O)=NC, 1.959, 2.007, <1